Bond dissociation enthalpies (calculated, gas phase, 298.15 K, machine-learned potential, ±2 kJ/mol)

**N#Cc1ccncc1C(=O)OB(O)OCCO**

bond: radicals formed | bond dissociation enthalpy (kJ/mol)
B-O: N#Cc1ccncc1C(=O)O[B]OCCO + [OH] (hydroxyl radical) | 636
B-O: N#Cc1ccncc1C(=O)O[B]O + [O]CCO | 589
B-O: N#Cc1ccncc1C([O])=O + O[B]OCCO | 587
C-C: [C]#N + O=C(OB(O)OCCO)c1[c]ccnc1 | 539
O-H: N#Cc1ccncc1C(=O)OB([O])OCCO + [H] (hydrogen atom) | 507
C-H: N#Cc1[c]cncc1C(=O)OB(O)OCCO + [H] (hydrogen atom) | 483
C-H: N#Cc1ccn[c]c1C(=O)OB(O)OCCO + [H] (hydrogen atom) | 459
C-H: N#Cc1c[c]ncc1C(=O)OB(O)OCCO + [H] (hydrogen atom) | 454
C-O: N#Cc1ccncc1[C]=O + [O]B(O)OCCO | 451
C-C: N#Cc1[c]cncc1 + O=[C]OB(O)OCCO | 450
O-H: N#Cc1ccncc1C(=O)OB(O)OCC[O] + [H] (hydrogen atom) | 444
C-O: N#Cc1ccncc1C(=O)OB([O])O + [CH2]CO | 419
C-H: N#Cc1ccncc1C(=O)OB(O)O[CH]CO + [H] (hydrogen atom) | 413
C-O: [CH2]COB(O)OC(=O)c1cnccc1C#N + [OH] (hydroxyl radical) | 403
C-H: N#Cc1ccncc1C(=O)OB(O)OC[CH]O + [H] (hydrogen atom) | 401
C-C: [CH2]OB(O)OC(=O)c1cnccc1C#N + [CH2]O | 367

**N#Cc1ccnnc1**

C-C: [C]#N + [c]1ccnnc1 | 538
C-H: N#Cc1[c]cnnc1 + [H] (hydrogen atom) | 474
C-H: N#Cc1[c]nncc1 + [H] (hydrogen atom) | 461
C-H: N#Cc1c[c]nnc1 + [H] (hydrogen atom) | 459

**N#Cc1ccsc1N**

C-C: [C]#N + Nc1[c]ccs1 | 586
C-H: N#Cc1c[c]sc1N + [H] (hydrogen atom) | 497
C-H: N#Cc1[c]csc1N + [H] (hydrogen atom) | 488
C-N: N#Cc1[c]scc1 + [NH2] (amino radical) | 460
N-H: N#Cc1ccsc1[NH] + [H] (hydrogen atom) | 354

**N#Cc1cn(CNC2CCC(C(F)(F)F)C2)nn1**

C-C: [C]#N + FC(F)(F)C1CCC(NCn2c[c]nn2)C1 | 577
C-F: N#Cc1cn(CNC2CCC([C](F)F)C2)nn1 + [F] (fluorine atom) | 535
C-H: N#Cc1[c]n(CNC2CCC(C(F)(F)F)C2)nn1 + [H] (hydrogen atom) | 511
C-H: N#Cc1cn(CNC2[CH]C(C(F)(F)F)CC2)nn1 + [H] (hydrogen atom) | 412
C-H: N#Cc1cn(CNC2[CH]CC(C(F)(F)F)C2)nn1 + [H] (hydrogen atom) | 412
C-H: N#Cc1cn(CNC2CC[C](C(F)(F)F)C2)nn1 + [H] (hydrogen atom) | 411
C-C: N#Cc1cn(CNC2C[CH]CC2)nn1 + F[C](F)F | 411
C-H: N#Cc1cn(CNC2C[CH]C(C(F)(F)F)C2)nn1 + [H] (hydrogen atom) | 409
N-H: N#Cc1cn(C[N]C2CCC(C(F)(F)F)C2)nn1 + [H] (hydrogen atom) | 408
C-N: N#CC1=C[N]N=N1 + [CH2]NC1CCC(C(F)(F)F)C1 | 392
C-H: N#Cc1cn([CH]NC2CCC(C(F)(F)F)C2)nn1 + [H] (hydrogen atom) | 385
C-H: N#Cc1cn(CN[C]2CCC(C(F)(F)F)C2)nn1 + [H] (hydrogen atom) | 385
C-N: N#Cc1cn(C[NH])nn1 + FC(F)(F)C1C[CH]CC1 | 352
C-N: [CH2]n1cc(C#N)nn1 + [NH]C1CCC(C(F)(F)F)C1 | 343

**N#Cc1cn[nH]c1**

C-C: [C]#N + [c]1cn[nH]c1 | 592
C-H: N#Cc1[c][nH]nc1 + [H] (hydrogen atom) | 507
C-H: N#Cc1[c]n[nH]c1 + [H] (hydrogen atom) | 498
N-H: N#CC1=C[N]N=C1 + [H] (hydrogen atom) | 465

**N#Cc1cn[nH]n1**

C-C: [C]#N + [c]1cn[nH]n1 | 574
C-H: N#Cc1[c]n[nH]n1 + [H] (hydrogen atom) | 508
N-H: N#CC1=N[N]N=C1 + [H] (hydrogen atom) | 474

**N#Cc1cnc(C(=O)O)cc1N**

C-C: [C]#N + Nc1[c]cnc(C(=O)O)c1 | 567
C-H: N#Cc1cnc(C(=O)O)[c]c1N + [H] (hydrogen atom) | 489
C-O: N#Cc1cnc([C]=O)cc1N + [OH] (hydroxyl radical) | 475
O-H: N#Cc1cnc(C([O])=O)cc1N + [H] (hydrogen atom) | 475
C-N: N#Cc1[c]cc(C(=O)O)nc1 + [NH2] (amino radical) | 474
C-H: N#Cc1[c]nc(C(=O)O)cc1N + [H] (hydrogen atom) | 461
C-C: N#Cc1cn[c]cc1N + O=[C]O | 431
N-H: N#Cc1cnc(C(=O)O)cc1[NH] + [H] (hydrogen atom) | 426

**N#Cc1cnc(Oc2ncc[nH]2)nc1**

C-C: [C]#N + [c]1cnc(Oc2ncc[nH]2)nc1 | 560
C-H: N#Cc1cnc(Oc2nc[c][nH]2)nc1 + [H] (hydrogen atom) | 504
C-H: N#Cc1cnc(Oc2n[c]c[nH]2)nc1 + [H] (hydrogen atom) | 495
C-H: N#Cc1[c]nc(Oc2ncc[nH]2)nc1 + [H] (hydrogen atom) | 454
C-O: N#Cc1cnc([O])nc1 + [c]1ncc[nH]1 | 413
N-H: N#Cc1cnc(OC2=NC=C[N]2)nc1 + [H] (hydrogen atom) | 379
C-O: N#Cc1cn[c]nc1 + [O]c1ncc[nH]1 | 302